Reaction thermochemistry (computed, isolated molecules, 298.15 K, from a machine-learned potential, ±3 kJ/mol)

| reaction | type | heat of reaction (kJ/mol) | Gibbs energy of reaction (kJ/mol) |
| --- | --- | --- | --- |
| O=C1CCC([N+](=O)[O-])CC1F + chlorine (ClCl) → O=C1CC(Cl)C([N+](=O)[O-])CC1F + hydrogen chloride (Cl) | chlorination of a saturated carbon | -116.7 | -114.2 |
| O=C1CCC([N+](=O)[O-])CC1F + methanol (CO) → COC1(O)CCC([N+](=O)[O-])CC1F | addition of methanol to the carbonyl group | -60.2 | -3.6 |
| O=C1CCC([N+](=O)[O-])CC1F + 3 hydrogen ([H][H]) → NC1CCC(=O)C(F)C1 + 2 water (O) | reduction of the nitro group with hydrogen | -439.2 | -424.0 |
| O=C1CCC([N+](=O)[O-])CC1F + hydrogen cyanide (C#N) → N#CC1(O)CCC([N+](=O)[O-])CC1F | addition of hydrogen cyanide to the carbonyl group | -65.7 | -15.8 |